Computed electron affinities of radicals (gas phase, 298.15 K, ±1.8 kJ/mol):

radical     anion        electron affinity (kJ/mol)
O=C[CH]COO  O=C[CH-]COO  244
[O]OCCC=O   O=CCCO[O-]   163
[O]OCCCCO   [O-]OCCCCO   202